Bonds broken and formed (calculated, isolated molecules, 298.15 K, bond dissociation enthalpies in kJ/mol, ±3 kJ/mol)

CC(=O)Oc1ncccc1C(N)=O + chloromethane, CCl → CNC(=O)c1cccnc1OC(C)=O + hydrogen chloride, Cl; broken N-H in CC(=O)Oc1ncccc1C(N)=O 469, C-Cl in chloromethane, CCl 350; formed N-C in CNC(=O)c1cccnc1OC(C)=O 399, H-Cl in hydrogen chloride, Cl 431; ΔH 819 - 830 = -11 kJ/mol